# Geometry, computed (gas phase, Å, at the energy minimum)

10
C2H5NS2
H 0.930 -0.891 1.299
H 0.009 0.084 -1.511
C -0.192 -0.389 -0.556
C 0.776 -0.135 0.541
S -0.689 2.161 0.263
N -0.554 0.483 0.545
H -1.134 -2.224 0.513
H 0.305 2.324 -0.636
H 1.624 0.505 0.330
S -1.075 -1.918 -0.788

Structure: S[C@@H]1C[N@@]1S

10
C2H5NS2
H 1.897 -0.077 -0.897
H -1.414 0.841 0.880
C -0.551 0.305 0.514
H 1.037 1.628 1.618
C -0.748 -0.927 -0.304
N -0.423 0.337 -0.945
H -1.745 -1.303 -0.485
S 0.846 0.303 1.609
S 1.063 0.562 -1.741
H 0.039 -1.670 -0.249

Structure: S[C@@H]1C[N@]1S

25
C9H11NO3S
H 2.202 0.470 -2.020
H -1.194 -0.952 2.831
C -0.747 -0.361 -2.019
H 4.200 -0.584 -0.653
C 1.256 0.922 -0.142
C -0.038 1.548 -0.560
C 3.322 -0.148 -0.204
H -0.404 2.240 0.196
C 2.248 0.423 -0.942
C -1.131 0.516 -0.835
H -0.485 -2.290 -2.564
O -1.358 -0.325 0.305
C -2.092 0.214 1.307
C 3.126 -0.075 1.146
C -2.194 -0.741 2.456
H 3.776 -0.415 1.934
O -0.430 0.158 -3.072
S 1.640 0.690 1.519
O -2.573 1.314 1.255
H -2.803 -0.302 3.238
H -2.631 -1.679 2.121
N -0.808 -1.695 -1.824
H -0.936 -2.061 -0.900
H 0.110 2.103 -1.486
H -2.058 1.032 -1.086

Structure: CC(=O)O[C@@H](Cc1cccs1)C(N)=O

25
C10H10BNO3
C -0.146 -0.639 -0.764
C -1.032 0.463 2.404
O 1.206 -0.729 2.704
H 1.718 -0.258 0.217
C 1.066 0.429 -3.037
C -0.852 -0.545 -1.963
B 0.253 0.125 3.191
C 1.173 -0.189 -0.714
H -1.877 -0.886 -2.005
O -2.612 0.283 0.637
H 2.805 0.687 -1.804
H -2.998 1.022 1.116
C -0.800 -1.190 0.480
H -1.566 -1.914 0.202
H -0.059 -1.678 1.104
N 2.194 1.413 -5.155
C 1.691 0.974 -4.208
H -0.801 0.054 -4.026
C -1.467 -0.099 1.262
C -0.255 -0.016 -3.097
O 0.511 0.680 4.418
H -0.183 1.258 4.732
H -1.671 1.246 2.810
H 1.921 -0.832 3.336
C 1.782 0.342 -1.842

Structure: N#Cc1ccc(C/C(O)=C\B(O)O)cc1

25
C9H14O2
H 1.595 1.462 -0.835
C 0.940 0.627 -1.099
H 2.606 -1.793 0.728
C 0.009 0.436 1.234
C -1.225 0.467 2.095
C -0.326 0.722 -0.230
H 2.590 -0.690 -1.505
H 1.091 -0.916 2.516
C 2.060 -0.861 0.584
H 0.678 0.754 -2.151
H -2.958 -0.338 -2.244
H -0.719 1.738 -0.300
H 1.070 -1.521 -1.205
C 0.814 -0.849 1.461
H -1.849 1.042 -2.485
H 0.191 -1.710 1.222
C -2.369 0.428 -1.749
C -1.394 -0.203 -0.794
H -3.024 1.085 -1.177
O -1.440 -1.383 -0.518
H 0.632 1.267 1.595
C 1.692 -0.683 -0.885
O -2.319 0.796 1.703
H 2.728 -0.048 0.888
H -1.075 0.173 3.150

Structure: CC(=O)[C@@H]1CCCC[C@@H]1C=O

25
C9H14O2
H 0.110 -1.922 -1.414
C 0.573 1.261 -0.504
H 0.994 1.550 -2.598
C 0.795 0.724 -1.913
H -0.266 1.961 -0.504
H -1.279 0.583 -2.461
C -1.243 -1.820 0.926
H 0.880 1.373 3.681
O -1.106 1.199 2.112
C -0.410 -0.078 -2.390
H -1.824 -0.032 -0.005
H -1.608 -1.764 -1.751
H 1.681 0.082 -1.921
C -0.724 -1.214 -1.423
C 0.256 0.129 0.481
C -0.939 -0.678 -0.004
H 2.029 1.139 2.334
H 1.329 -0.263 3.133
H -2.114 -2.440 0.646
O -0.591 -2.091 1.907
C 1.129 0.762 2.819
C -0.017 0.734 1.848
H 1.453 1.813 -0.165
H 1.124 -0.532 0.557
H -0.230 -0.477 -3.388

Structure: CC(=O)[C@@H]1CCCC[C@H]1C=O